Calculated positions (Å) and forces (eV/Å, ±0.009), distorted molecules. Atoms in the order of the SMILES, hydrogens last

# CP(C)c1ccc(CC(=O)O)[nH]1

Energy above the relaxed shape: 3.806 eV

24
positions, forces
C 1.556 2.258 -2.125 4.459 -3.992 3.481
P 1.427 0.243 -1.940 -2.964 3.543 0.834
C 3.074 -0.018 -1.477 2.478 -1.205 -1.901
C 0.575 0.247 -0.270 2.461 1.135 -1.130
C 0.937 0.794 0.946 1.583 1.502 1.653
C -0.001 0.324 1.940 1.933 0.802 -0.954
C -0.816 -0.486 1.299 -2.840 -2.593 -3.056
C -2.004 -1.325 1.691 1.091 3.733 4.585
C -3.046 -1.288 0.723 -5.957 -2.246 4.597
O -3.155 -1.559 -0.384 0.987 0.205 -4.772
O -4.400 -1.483 1.516 1.664 0.899 -1.917
N -0.486 -0.523 -0.073 -2.391 -1.787 -0.469
H 2.253 2.554 -1.196 -1.989 -0.351 -1.844
H 0.639 2.657 -2.167 -2.984 1.789 -0.289
H 2.203 2.278 -2.948 0.441 0.756 -1.581
H 2.970 -1.156 -1.405 1.258 1.319 0.571
H 3.533 0.567 -0.581 -0.630 -1.237 -1.855
H 3.563 0.136 -2.632 -0.458 -0.229 3.427
H 1.818 1.484 1.250 -1.633 -1.353 -1.080
H -0.007 0.409 2.980 0.180 0.580 1.289
H -1.751 -2.332 1.887 0.178 -1.207 0.020
H -2.425 -0.879 2.775 0.958 -1.275 -2.998
H -5.049 -1.630 0.777 0.956 0.190 1.022
H -1.032 -0.983 -0.888 1.217 1.021 2.365

Bond to hydrogen, length, relaxed length, force on H away from its neighbour:
C1–H13 1.199 1.091 -2.673
C1–H14 1.001 1.088 3.459
C1–H15 1.047 1.091 1.530
C3–H16 1.145 1.089 -1.389
C3–H17 1.164 1.090 -2.297
C3–H18 1.264 1.091 -3.337
C5–H19 1.160 1.078 -2.329
C6–H20 1.043 1.078 1.331
C8–H21 1.057 1.096 1.197
C8–H22 1.245 1.087 -3.390
O11–H23 0.994 0.965 -1.411
N12–H24 1.083 1.007 -2.826

# CS(=O)(=O)/C=C\C=N\[C@@H]1CO1

Energy above the relaxed shape: 0.276 eV

20
positions, forces
C 1.919 -1.981 1.002 -0.032 -0.031 -0.010
S 1.707 -1.644 -0.718 -0.154 0.145 0.030
O 2.401 -2.653 -1.459 -0.048 0.018 0.013
O 1.998 -0.257 -0.929 0.029 -0.005 -0.003
C -0.014 -1.930 -0.992 -2.013 0.636 0.066
C -1.080 -1.087 -0.742 6.507 1.129 1.257
C -0.863 0.253 -0.106 -1.018 -0.908 -0.533
N -1.924 0.945 0.060 0.049 0.222 0.114
C -1.781 2.226 0.655 -0.033 0.026 -0.014
C -1.114 3.311 -0.063 -0.018 -0.004 -0.018
O -0.495 2.675 1.063 0.045 -0.009 0.021
H 1.346 -1.261 1.580 -0.004 -0.003 -0.001
H 2.984 -1.866 1.195 0.020 0.003 0.004
H 1.603 -3.000 1.208 0.008 0.019 -0.004
H -0.210 -2.897 -1.433 0.140 -0.077 -0.017
H -2.017 -1.346 -0.962 -3.511 -0.999 -0.836
H 0.118 0.615 0.193 0.038 -0.188 -0.085
H -2.579 2.459 1.346 -0.011 0.011 0.015
H -0.660 3.079 -1.018 0.004 -0.001 -0.005
H -1.419 4.336 0.098 0.000 0.019 0.007

Bond to hydrogen, length, relaxed length, force on H away from its neighbour:
C1–H12 1.087 1.087 0.000
C1–H13 1.088 1.088 0.021
C1–H14 1.087 1.087 -0.021
C5–H15 1.081 1.081 0.050
C6–H16 0.997 1.083 3.745
C7–H17 1.088 1.088 -0.052
C9–H18 1.081 1.081 0.020
C10–H19 1.083 1.083 0.006
C10–H20 1.081 1.081 0.019

# C[S@@](=O)[C@@H]1N[C@H]1CC(=O)O

Energy above the relaxed shape: 0.268 eV

19
positions, forces
C -1.227 -0.889 -2.645 0.893 0.069 -0.739
S -0.349 0.586 -2.151 0.333 0.269 0.923
O -1.376 1.631 -1.842 0.232 -0.405 -0.090
C 0.129 -0.041 -0.462 -0.497 0.834 -1.564
N -0.910 0.161 0.512 0.265 -0.379 0.941
C 0.294 1.003 0.562 0.987 -2.108 0.502
C 1.280 0.787 1.695 -1.411 0.477 -0.017
C 1.479 -0.623 2.165 -1.113 1.389 -0.753
O 2.520 -1.032 2.509 2.955 -0.979 0.868
O 0.408 -1.361 2.239 -1.298 -1.333 0.309
H -1.985 -1.072 -1.918 -0.560 -0.358 0.395
H -0.493 -1.708 -2.757 -0.438 0.311 0.194
H -1.637 -0.643 -3.623 -0.160 -0.147 0.095
H 0.673 -0.964 -0.476 0.160 -0.344 0.152
H -1.642 0.728 0.131 -0.692 0.275 -0.489
H 0.169 1.975 0.231 -0.267 1.803 -0.522
H 2.209 1.230 1.445 0.972 0.225 -0.263
H 0.900 1.331 2.555 -0.042 0.153 0.249
H -0.355 -0.929 1.823 -0.319 0.251 -0.188

Bond to hydrogen, length, relaxed length, force on H away from its neighbour:
C1–H11 1.066 1.089 0.729
C1–H12 1.105 1.089 -0.541
C1–H13 1.089 1.087 -0.058
C4–H14 1.071 1.084 0.376
N5–H15 1.001 1.021 0.848
C6–H16 1.034 1.084 1.894
C7–H17 1.059 1.087 1.009
C7–H18 1.086 1.092 0.288
O10–H19 0.970 0.980 0.443

# C=C(C)[C@@H]1C(=O)NC(=O)[C@H]1CCl

Energy above the relaxed shape: 0.486 eV

22
positions, forces
C 0.945 -2.391 0.109 1.212 -0.489 1.102
C 1.037 -1.066 0.245 -0.219 -0.425 -0.854
C 2.026 -0.403 1.139 0.991 -0.969 -0.823
C 0.120 -0.188 -0.570 0.328 0.387 0.265
C 0.825 1.013 -1.212 3.028 -2.132 -1.989
O 1.891 0.917 -1.864 -2.751 0.881 1.714
N 0.042 2.098 -1.022 0.793 2.553 -0.905
C -1.023 1.885 -0.195 -2.680 2.852 0.294
O -1.874 2.760 0.078 2.083 -2.269 -0.452
C -0.975 0.463 0.241 -0.058 0.056 2.430
C -2.322 -0.171 0.267 -0.785 -0.635 -1.128
Cl -2.991 -0.313 -1.422 0.099 0.127 0.297
H 0.252 -2.868 -0.535 -0.604 -0.150 -0.627
H 1.610 -3.092 0.664 -0.555 0.787 -0.341
H 2.773 0.173 0.556 -0.351 -0.425 0.371
H 1.542 0.249 1.798 -0.718 1.225 1.032
H 2.497 -1.174 1.757 0.220 0.266 -0.215
H -0.357 -0.722 -1.385 0.154 -0.266 -0.184
H 0.262 3.045 -1.428 -0.399 -1.591 0.700
H -0.699 0.502 1.345 0.006 0.007 -1.093
H -2.321 -1.195 0.614 0.272 -0.088 0.247
H -3.048 0.400 0.819 -0.064 0.301 0.159

Bond to hydrogen, length, relaxed length, force on H away from its neighbour:
C1–H13 1.059 1.081 0.844
C1–H14 1.114 1.081 -0.996
C3–H15 1.109 1.092 -0.652
C3–H16 1.046 1.093 1.746
C3–H17 1.095 1.087 -0.214
C4–H18 1.085 1.092 0.201
N7–H19 1.054 1.006 -1.783
C10–H20 1.139 1.094 -1.058
C11–H21 1.081 1.086 0.163
C11–H22 1.076 1.085 0.284